Geometry and vibrations (calculated, isolated molecules, Å, at the energy minimum)

**C[Si](C)(C)CC(=O)[C@@H](O)c1cccs1, C10H16O2SSi**

30
C[Si](C)(C)CC(=O)[C@@H](O)c1cccs1 C10H16O2SSi
C 0.3408 -2.5410 -1.8081
Si -0.3708 -0.8411 -1.5182
C -1.2775 -0.2271 -3.0243
C -1.5101 -0.8545 -0.0458
C 1.1143 0.3179 -1.2310
C 0.7383 1.6158 -0.6120
O 0.0228 2.4308 -1.1636
C 1.2851 1.9682 0.7820
O 0.8681 3.2568 1.1240
C 0.8266 0.9797 1.8220
C -0.2627 1.1044 2.6368
C -0.4284 -0.0078 3.5074
C 0.5417 -0.9533 3.3409
S 1.6648 -0.4903 2.1327
H 0.8772 -2.8947 -0.9263
H 1.0360 -2.5424 -2.6490
H -0.4499 -3.2595 -2.0293
H -0.6382 -0.2528 -3.9080
H -1.6029 0.8032 -2.8767
H -2.1571 -0.8394 -3.2284
H -2.3434 -1.5340 -0.2361
H -1.0047 -1.1866 0.8622
H -1.9259 0.1356 0.1445
H 1.8822 -0.1942 -0.6526
H 1.5114 0.5299 -2.2270
H 2.3789 1.9284 0.7053
H 0.3423 3.5570 0.3662
H -0.9002 1.9741 2.6186
H -1.2259 -0.0978 4.2285
H 0.6669 -1.8852 3.8653

Harmonic vibrations (cm^-1): 22, 53, 60, 64, 104, 127, 159, 168, 169, 180, 200, 207, 217, 225, 250, 277, 315, 356, 426, 482, 523, 541, 580, 599, 632, 664, 680, 687, 706, 709, 710, 723, 760, 772, 815, 837, 847, 867, 869, 875, 884, 914, 926, 1048, 1073, 1093, 1120, 1121, 1176, 1229, 1257, 1282, 1289, 1291, 1298, 1359, 1393, 1433, 1455, 1456, 1458, 1462, 1469, 1470, 1477, 1479, 1576, 1740, 2993, 3025, 3026, 3027, 3047, 3106, 3109, 3110, 3111, 3116, 3117, 3118, 3218, 3235, 3255, 3664
Zero-point energy: 150.0 kcal/mol
Entropy at 298.15 K (vibrations below 60 cm^-1 counted as 60): 548.8 J/(mol K)
Rotational constants (GHz): 0.733, 0.444, 0.342

**C=NC(=O)CS(C)(=O)=O, C4H7NO3S**

16
C=NC(=O)CS(C)(=O)=O C4H7NO3S
C 1.0676 -2.1372 -1.4432
N -0.0808 -1.6361 -1.6431
C -0.3447 -0.3167 -1.2786
O 0.0253 0.6406 -1.9163
C -1.2111 -0.1732 -0.0453
S -0.1881 0.2982 1.3414
C 0.2480 1.9701 0.9991
O 1.0003 -0.5049 1.2702
O -1.0088 0.2677 2.5125
H 1.8676 -1.5939 -0.9460
H 1.2509 -3.1542 -1.7687
H -1.9691 0.5934 -0.1881
H -1.6691 -1.1127 0.2561
H -0.6483 2.5817 1.0446
H 0.9445 2.2539 1.7848
H 0.7161 2.0232 0.0206

Harmonic vibrations (cm^-1): 58, 88, 110, 150, 197, 245, 260, 306, 358, 388, 459, 499, 534, 648, 735, 775, 821, 866, 932, 984, 992, 1084, 1092, 1186, 1222, 1227, 1282, 1358, 1380, 1444, 1458, 1467, 1517, 1711, 1763, 3064, 3088, 3090, 3163, 3171, 3184, 3199
Zero-point energy: 73.7 kcal/mol
Entropy at 298.15 K (vibrations below 60 cm^-1 counted as 60): 407.1 J/(mol K)
Rotational constants (GHz): 2.562, 1.061, 0.944

**CC(C)(C)CNC(=O)c1cccc(C2CC2)c1, C15H21NO**

38
CC(C)(C)CNC(=O)c1cccc(C2CC2)c1 C15H21NO
C -0.2221 -1.9217 -2.7975
C 0.8470 -2.8185 -2.1813
C 2.2330 -2.2536 -2.4808
C 0.7354 -4.2266 -2.7591
C 0.6388 -2.9324 -0.6656
N 0.7258 -1.6782 0.0514
C -0.3761 -0.9850 0.4399
O -1.5130 -1.3677 0.2130
C -0.1100 0.2993 1.1648
C 1.0606 0.5414 1.8809
C 1.2286 1.7604 2.5294
C 0.2415 2.7339 2.4615
C -0.9432 2.5023 1.7554
C -2.0206 3.5169 1.6686
C -1.6842 4.9857 1.5883
C -2.3069 4.4335 2.8321
C -1.1040 1.2743 1.1191
H -1.2203 -2.3057 -2.5891
H -0.1664 -0.9093 -2.3973
H -0.0871 -1.8666 -3.8787
H 2.4012 -2.2101 -3.5574
H 2.3415 -1.2396 -2.0928
H 3.0155 -2.8777 -2.0440
H 0.8829 -4.2099 -3.8393
H 1.4872 -4.8894 -2.3267
H -0.2488 -4.6518 -2.5590
H -0.3511 -3.3381 -0.4623
H 1.3828 -3.6187 -0.2537
H 1.6226 -1.2449 0.1678
H 1.8247 -0.2187 1.9712
H 2.1302 1.9486 3.0953
H 0.3959 3.6773 2.9691
H -2.8811 3.1977 1.0979
H -2.2900 5.6029 0.9431
H -0.6363 5.2457 1.6184
H -3.3393 4.6719 3.0358
H -1.6826 4.3209 3.7061
H -2.0123 1.0510 0.5753

Harmonic vibrations (cm^-1): 22, 33, 48, 57, 79, 118, 158, 163, 204, 221, 230, 259, 265, 278, 287, 343, 346, 366, 394, 402, 412, 429, 478, 487, 547, 553, 607, 675, 706, 744, 763, 764, 797, 818, 832, 846, 903, 920, 927, 940, 952, 953, 954, 961, 974, 993, 1014, 1046, 1052, 1064, 1070, 1075, 1094, 1122, 1135, 1166, 1192, 1207, 1210, 1238, 1246, 1254, 1295, 1300, 1323, 1346, 1348, 1393, 1397, 1402, 1405, 1433, 1474, 1476, 1476, 1484, 1490, 1494, 1511, 1514, 1520, 1523, 1525, 1563, 1631, 1657, 1731, 3020, 3024, 3031, 3036, 3094, 3099, 3101, 3105, 3108, 3114, 3118, 3144, 3147, 3173, 3174, 3181, 3192, 3200, 3231, 3244, 3663
Zero-point energy: 207.7 kcal/mol
Entropy at 298.15 K (vibrations below 60 cm^-1 counted as 60): 554.6 J/(mol K)
Rotational constants (GHz): 1.182, 0.187, 0.178